Relaxed molecules: computed positions (bohr); atoms in no particular order

22
C9H9NO3
H -2.593 5.702 -0.197
H -0.802 -4.688 -0.526
C -2.676 3.978 0.873
C 1.939 2.304 0.297
H 4.741 -0.324 -1.013
H -0.057 -5.196 -3.748
O -1.503 0.330 2.648
H -4.854 -0.656 4.419
C -0.746 2.329 1.198
C -4.787 2.945 2.222
C 0.664 -4.475 -1.965
C 1.166 -1.649 -2.227
N 4.683 -6.971 -0.535
O 2.240 3.939 -1.782
H -6.651 3.736 2.394
C 2.891 -5.897 -1.169
H 1.311 3.184 -3.157
H 3.162 3.058 1.776
C 2.815 -0.392 -0.273
H 2.857 -1.522 1.448
O 0.178 -0.494 -3.937
C -3.975 0.755 3.257

Bonds of each atom but hydrogen, with their lengths:
C3: H1 2.031, C9 2.559, C10 2.710
C4: C9 2.832, O14 2.662, H18 2.062, C19 2.891
O7: C9 2.583, C22 2.581
C9: C3 2.559, C4 2.832, O7 2.583
C10: C3 2.710, H15 2.032, C22 2.555
C11: H2 2.065, H6 2.054, C12 2.882, C16 2.760
C12: C11 2.882, C19 2.849, O21 2.288
N13: C16 2.183
O14: C4 2.662, H17 1.823
C16: C11 2.760, N13 2.183
C19: C4 2.891, H5 2.064, C12 2.849, H20 2.059
O21: C12 2.288
C22: O7 2.581, H8 2.028, C10 2.555

Double bond: C12=O21
Triple bond: N13#C16
Aromatic bonds: C3:C9, C3:C10, O7:C9, O7:C22, C10:C22

SMILES: N#CCC(=O)C[C@@H](O)c1ccco1

Atoms in the order of the SMILES: N13, C16, C11, C12, O21, C19, C4, O14, C9, C3, C10, C22, O7

---

30
C14H14O2
C 2.453 -6.509 7.435
H 2.632 -6.080 0.024
H -4.426 3.200 -6.109
H -3.072 -0.453 -3.517
O 2.541 -6.512 4.766
C -0.158 -0.320 0.738
H -1.653 3.400 0.499
C 1.622 -4.434 3.570
C 0.913 -2.426 -0.449
C -0.474 3.802 -5.031
C 0.929 8.303 -6.758
C 0.313 6.248 -5.996
H 0.067 2.331 -6.386
H 0.424 -2.284 6.820
C -3.294 3.529 -4.427
C 1.791 -4.458 0.936
C -3.366 1.342 -2.539
H 1.087 -2.467 -2.488
H -3.965 5.263 -3.535
O 3.056 3.318 -2.101
H -1.112 1.289 4.321
H -5.144 1.213 -1.518
C 0.571 -2.358 4.789
H 0.510 -6.403 8.118
H 3.288 -8.284 8.031
H 1.494 10.106 -7.430
C -0.306 -0.324 3.355
C 0.849 3.046 -2.546
C -1.121 1.866 -0.787
H 3.539 -4.940 8.215

Bonds of each atom but hydrogen, with their lengths:
C1: O5 2.670, H24 2.062, H25 2.050, H30 2.061
O5: C1 2.670, C8 2.568
C6: C9 2.644, C27 2.621, C29 2.834
C8: O5 2.568, C16 2.640, C23 2.627
C9: C6 2.644, C16 2.611, H18 2.047
C10: C12 2.745, H13 2.072, C15 2.897, C28 2.915
C11: C12 2.277, H26 2.005
C12: C10 2.745, C11 2.277
C15: H3 2.054, C10 2.897, C17 2.890, H19 2.062
C16: H2 2.042, C8 2.640, C9 2.611
C17: H4 2.065, C15 2.890, H22 2.054, C29 2.896
O20: C28 2.268
C23: C8 2.627, H14 2.038, C27 2.639
C27: C6 2.621, H21 2.046, C23 2.639
C28: C10 2.915, O20 2.268, C29 2.893
C29: C6 2.834, H7 2.071, C17 2.896, C28 2.893

Double bond: O20=C28
Triple bond: C11#C12
Aromatic bonds: C6:C9, C6:C27, C8:C16, C8:C23, C9:C16, C23:C27

SMILES: C#C[C@@H]1CC[C@@H](c2ccc(OC)cc2)C1=O

Atoms in the order of the SMILES: C11, C12, C10, C15, C17, C29, C6, C9, C16, C8, O5, C1, C23, C27, C28, O20

---

24
C9H12O3
C 1.486 1.559 -0.916
C 3.150 0.142 -2.772
C -2.857 -2.414 4.918
O -0.396 3.961 3.790
H -0.147 -0.037 6.592
O 0.676 3.647 -1.429
C -1.202 1.533 3.014
H -4.408 -6.296 3.991
H -0.311 1.751 -6.265
C 1.399 -1.418 -4.451
H 1.954 0.167 -8.097
C 0.403 -0.116 -6.766
C -3.678 -4.477 4.412
H -2.911 1.681 1.855
H -1.064 -1.249 -7.641
O 0.819 -3.549 -3.861
H 2.564 0.048 2.615
H -0.132 4.916 2.263
C -1.845 0.103 5.428
H 4.410 -1.146 -1.783
H 4.199 1.514 -3.885
C 0.833 0.198 1.492
H -3.217 1.215 6.486
H 0.274 -1.731 1.009

Bonds of each atom but hydrogen, with their lengths:
C1: C2 2.867, O6 2.298, C22 2.842
C2: C1 2.867, C10 2.884, H20 2.055, H21 2.055
C3: C13 2.277, C19 2.760
O4: C7 2.673, H18 1.820
O6: C1 2.298
C7: O4 2.673, H14 2.070, C19 2.878, C22 2.871
C10: C2 2.884, C12 2.837, O16 2.286
C12: H9 2.061, C10 2.837, H11 2.063, H15 2.050
C13: C3 2.277, H8 2.005
O16: C10 2.286
C19: C3 2.760, H5 2.063, C7 2.878, H23 2.059
C22: C1 2.842, C7 2.871, H17 2.069, H24 2.066

Double bonds: C1=O6, C10=O16
Triple bond: C3#C13

SMILES: C#CC[C@@H](O)CC(=O)CC(C)=O

Atoms in the order of the SMILES: C13, C3, C19, C7, O4, C22, C1, O6, C2, C10, C12, O16